Bond lengths and angles of C[C@H](Cl)N1[C@@H](F)C[C@@H](NO)[C@H]2NC[C@]3(F)[C@H](NN)CS[C@@]213, computed (gas phase, atoms numbered as in the SMILES, hydrogens last)

bond	length (Å)
C1-C2	1.516
C2-Cl3	1.842
C2-N4	1.427
N4-C5	1.423
C5-F6	1.410
C5-C7	1.510
C7-C8	1.521
C8-N9	1.462
N9-O10	1.442
C8-C11	1.533
C11-N12	1.453
N12-C13	1.468
C13-C14	1.529
C14-F15	1.389
C14-C16	1.523
C16-N17	1.454
N17-N18	1.429
C16-C19	1.519
C19-S20	1.812
S20-C21	1.844
C21-N4	1.462
C21-C11	1.544
C21-C14	1.564

angle	value (degrees)
C1-C2-Cl3	106.3
C1-C2-N4	114.7
Cl3-C2-N4	114.9
C2-N4-C5	116.9
C2-N4-C21	119.4
C5-N4-C21	121.3
N4-C5-F6	111.5
N4-C5-C7	114.6
F6-C5-C7	107.6
C5-C7-C8	112.0
C7-C8-N9	114.9
C7-C8-C11	108.0
N9-C8-C11	112.6
C8-N9-O10	105.9